Geometry and vibrations (computed, gas phase, Å, at the energy minimum)

**O=C(/C=C(/O)C(F)F)Cc1ccc([N+](=O)[O-])cc1, C11H9F2NO4**

27
C11H9F2NO4
O 0.0745 -1.7224 2.2374
C 0.4572 -0.6870 1.7208
C -0.1960 0.6143 1.9070
C -1.2289 0.8274 2.7383
O -1.7759 2.0490 2.8312
C -1.8787 -0.2413 3.5883
F -2.4654 0.3793 4.6586
F -2.8759 -0.8300 2.8921
C 1.6584 -0.6840 0.7892
C 1.2178 -0.4156 -0.6274
C 0.3531 -1.3124 -1.2603
C -0.0824 -1.0828 -2.5561
C 0.3599 0.0581 -3.2096
N -0.0936 0.3084 -4.5834
O 0.3290 1.3078 -5.1458
O -0.8653 -0.4983 -5.0797
C 1.2142 0.9692 -2.6123
C 1.6377 0.7231 -1.3122
H 0.1714 1.4583 1.3390
H -2.4246 2.0480 3.5439
H -1.1922 -0.9979 3.9444
H 2.3668 0.0814 1.1083
H 2.1314 -1.6608 0.8687
H 0.0176 -2.1939 -0.7299
H -0.7491 -1.7631 -3.0616
H 1.5324 1.8423 -3.1594
H 2.3067 1.4228 -0.8295

Vibrational wavenumbers, cm⁻¹: 16, 17, 23, 48, 56, 73, 114, 152, 173, 218, 250, 272, 318, 329, 350, 380, 399, 418, 488, 494, 522, 528, 571, 624, 640, 668, 689, 704, 740, 776, 826, 853, 864, 870, 881, 888, 951, 962, 986, 1001, 1036, 1087, 1105, 1127, 1134, 1138, 1198, 1210, 1224, 1267, 1300, 1334, 1344, 1349, 1358, 1386, 1392, 1447, 1452, 1478, 1534, 1586, 1649, 1655, 1694, 1749, 3060, 3125, 3186, 3187, 3191, 3193, 3235, 3236, 3786
Zero-point energy: 120.9 kcal/mol
Entropy at 298.15 K (vibrations below 60 cm^-1 counted as 60): 545.9 J/(mol K)
Rotational constants (GHz): 0.844, 0.166, 0.161

**O=C(/C=C(/O)C(F)F)Cc1ccco1, C9H8F2O3**

22
C9H8F2O3
O 1.6893 1.7992 -0.0590
C 1.1569 0.7231 0.1437
C -0.0388 0.5419 0.9772
C -0.7369 1.5517 1.5196
O -1.8044 1.2924 2.2937
C -0.3971 3.0148 1.3569
F 0.4233 3.4051 2.3584
F -1.5559 3.7308 1.5056
C 1.7487 -0.5481 -0.4546
C 0.7356 -1.4626 -1.0340
C 0.3168 -2.7162 -0.7259
C -0.7348 -3.0298 -1.6474
C -0.8726 -1.9409 -2.4393
O 0.0139 -0.9727 -2.0816
H -0.3893 -0.4648 1.1577
H -2.2558 2.1207 2.4895
H 0.0557 3.2579 0.4049
H 2.4867 -0.2415 -1.1942
H 2.2686 -1.0780 0.3462
H 0.7112 -3.3389 0.0576
H -1.3043 -3.9395 -1.7099
H -1.5168 -1.7046 -3.2653

Vibrational wavenumbers, cm⁻¹: 18, 27, 49, 60, 81, 161, 173, 224, 275, 310, 324, 374, 388, 480, 517, 556, 608, 611, 652, 680, 717, 750, 787, 824, 864, 880, 888, 899, 920, 955, 968, 1031, 1084, 1098, 1125, 1138, 1177, 1199, 1243, 1264, 1286, 1320, 1348, 1350, 1391, 1424, 1449, 1455, 1549, 1643, 1697, 1752, 3056, 3117, 3195, 3196, 3257, 3269, 3294, 3790
Zero-point energy: 100.4 kcal/mol
Entropy at 298.15 K (vibrations below 60 cm^-1 counted as 60): 479.9 J/(mol K)
Rotational constants (GHz): 1.411, 0.341, 0.311

**O=C(/C=C(\O)C(F)F)Cc1ccco1, C9H8F2O3**

22
C9H8F2O3
O -1.3068 0.8249 -2.2171
C -1.0053 0.3471 -1.1204
C 0.0775 -0.6068 -0.9728
C 0.7738 -0.9926 -2.0657
O 0.5594 -0.5535 -3.2956
C 1.9087 -1.9807 -2.0229
F 2.2142 -2.3032 -0.7480
F 1.5357 -3.1177 -2.6572
C -1.8080 0.7344 0.1072
C -0.9865 0.9102 1.3287
C -0.9236 0.2616 2.5185
C 0.1117 0.9028 3.2740
C 0.5972 1.8860 2.4806
O -0.0588 1.9079 1.2886
H 0.3345 -1.0018 -0.0042
H -0.2007 0.0781 -3.2231
H 2.7991 -1.5914 -2.5146
H -2.5297 -0.0640 0.2903
H -2.3635 1.6381 -0.1400
H -1.5394 -0.5673 2.8199
H 0.4440 0.6631 4.2679
H 1.3663 2.6247 2.6058

Vibrational wavenumbers, cm⁻¹: 17, 37, 51, 54, 127, 128, 148, 255, 280, 312, 319, 417, 445, 516, 557, 594, 610, 640, 682, 752, 773, 786, 826, 828, 881, 899, 915, 919, 938, 966, 975, 1031, 1102, 1122, 1146, 1159, 1180, 1202, 1244, 1252, 1291, 1326, 1378, 1390, 1418, 1426, 1452, 1478, 1550, 1645, 1667, 1710, 3058, 3107, 3116, 3241, 3246, 3258, 3270, 3295
Zero-point energy: 100.7 kcal/mol
Entropy at 298.15 K (vibrations below 60 cm^-1 counted as 60): 474.5 J/(mol K)
Rotational constants (GHz): 1.114, 0.387, 0.318

**O=C(/C=C(\O)C1CC1)CCl, C7H9ClO2**

19
C7H9ClO2
O 2.0474 1.8725 -0.3781
C 1.6355 1.0497 0.4601
C 0.4785 0.2451 0.2654
C -0.2331 0.3556 -0.9042
O 0.1190 1.1949 -1.8574
C -1.4339 -0.4270 -1.2250
C -1.5468 -1.8543 -0.7363
C -2.4000 -0.8000 -0.1224
C 2.4818 0.9552 1.7148
Cl 1.8782 -0.1371 2.9801
H 0.1689 -0.4485 1.0274
H 0.9390 1.6596 -1.5249
H -1.8480 -0.1974 -2.1945
H -2.0075 -2.5596 -1.4099
H -0.7140 -2.2345 -0.1647
H -3.4486 -0.7789 -0.3735
H -2.1539 -0.4576 0.8711
H 3.4722 0.6133 1.4281
H 2.5654 1.9489 2.1440

Vibrational wavenumbers, cm⁻¹: 27, 56, 102, 108, 151, 214, 278, 314, 439, 452, 497, 573, 589, 721, 788, 792, 810, 839, 872, 920, 934, 964, 974, 992, 1056, 1086, 1092, 1133, 1191, 1202, 1212, 1224, 1277, 1290, 1354, 1431, 1457, 1478, 1493, 1523, 1640, 1668, 3068, 3100, 3153, 3156, 3162, 3205, 3242, 3250, 3255
Zero-point energy: 94.1 kcal/mol
Entropy at 298.15 K (vibrations below 60 cm^-1 counted as 60): 421.3 J/(mol K)
Rotational constants (GHz): 1.622, 0.687, 0.503

**O=C(/C=C(/O)C1CC1)CO, C7H10O3**

20
C7H10O3
O -0.4408 1.8091 0.7979
C 0.0588 0.9028 1.4499
C 0.3649 -0.4373 0.9755
C 0.1920 -0.8966 -0.2863
O 0.5165 -2.1674 -0.6165
C -0.3316 -0.1350 -1.4203
C 0.2211 -0.4147 -2.8028
C -1.1622 -0.8521 -2.4644
C 0.4093 1.1776 2.9025
O 0.0644 2.4814 3.2618
H 0.7792 -1.1159 1.7137
H 0.8519 -2.6202 0.1618
H -0.5970 0.8797 -1.1827
H 0.3508 0.4441 -3.4422
H 0.9778 -1.1790 -2.8806
H -1.9935 -0.2971 -2.8690
H -1.3270 -1.9077 -2.3169
H 1.4838 1.0082 3.0328
H -0.1145 0.4498 3.5311
H -0.3039 2.8702 2.4548

Vibrational wavenumbers, cm⁻¹: 45, 68, 98, 131, 188, 240, 276, 294, 371, 396, 460, 470, 570, 589, 672, 735, 773, 810, 814, 845, 915, 943, 954, 1020, 1054, 1076, 1090, 1119, 1154, 1168, 1216, 1217, 1234, 1256, 1298, 1340, 1361, 1456, 1470, 1495, 1503, 1510, 1656, 1731, 3004, 3036, 3145, 3158, 3161, 3248, 3249, 3263, 3689, 3822
Zero-point energy: 102.7 kcal/mol
Entropy at 298.15 K (vibrations below 60 cm^-1 counted as 60): 418.3 J/(mol K)
Rotational constants (GHz): 3.150, 0.655, 0.568

**O=C(/C=C(\O)C1CC1)CS, C7H10O2S**

20
C7H10O2S
O 0.1015 -2.3717 -0.3246
C 0.6346 -1.6433 0.5228
C 0.4548 -0.2173 0.5463
C -0.3380 0.3936 -0.3829
O -0.9627 -0.2879 -1.3317
C -0.5673 1.8412 -0.4130
C -1.9204 2.3519 -0.8572
C -0.7423 2.5195 -1.7539
C 1.5139 -2.2481 1.5917
S 1.5868 -4.0431 1.3773
H 0.9422 0.3770 1.3028
H -0.7171 -1.2404 -1.1919
H -0.0577 2.3946 0.3603
H -2.6465 1.6019 -1.1280
H -2.3026 3.2175 -0.3399
H -0.3079 3.5013 -1.8572
H -0.6851 1.8815 -2.6214
H 2.5068 -1.8055 1.5151
H 1.1022 -1.9881 2.5667
H 2.4049 -4.2344 2.4186

Vibrational wavenumbers, cm⁻¹: 35, 64, 108, 127, 148, 212, 257, 267, 309, 350, 388, 568, 589, 684, 720, 769, 772, 801, 838, 858, 910, 918, 933, 943, 962, 1001, 1058, 1093, 1095, 1127, 1142, 1164, 1210, 1214, 1229, 1316, 1403, 1416, 1454, 1468, 1471, 1512, 1655, 1685, 2704, 3056, 3106, 3157, 3160, 3178, 3200, 3220, 3249, 3262
Zero-point energy: 99.4 kcal/mol
Entropy at 298.15 K (vibrations below 60 cm^-1 counted as 60): 426.9 J/(mol K)
Rotational constants (GHz): 4.631, 0.431, 0.408